# Geometry, calculated (isolated molecules, Å, at the energy minimum)

21
C8H10N2O
C -0.12 -0.73 0.05
H 0.60 -2.64 -0.59
H -1.09 2.12 0.02
C -0.28 -2.06 -0.33
H 3.20 2.25 -0.37
C -1.16 1.44 0.87
C -2.47 -0.63 0.30
N 1.19 -0.19 0.11
C -1.25 0.02 0.39
N -1.45 -2.69 -0.40
H -3.38 -0.11 0.55
H -2.04 1.69 1.45
O 0.84 1.53 -1.32
H -0.27 1.59 1.48
C 1.60 0.88 -0.64
H 1.90 -0.78 0.50
H 3.53 0.96 -1.51
C -2.53 -1.96 -0.10
H -3.48 -2.47 -0.17
H 3.59 0.62 0.23
C 3.08 1.18 -0.55

Structure: CC(=O)Nc1cnccc1C